**Computed isomers (isolated molecules, 298.15 K)**

C13H19NO5S (±4 kJ/mol):

isomer: enthalpy above the lowest of these (kJ/mol)
- NC#CS[C@H]1[C@@H](C(=O)O)OC[C@@H]2OCCC[C@]12CCO: 49.7
- O=C(C1CCC1)[C@H]1CS[C@H](O)O[C@@H]1C(=O)N[C@@H]1CCO1: 0.0

C13H16N2O2 (±3 kJ/mol):

- O=C(Nc1ccccc1)N[C@]12C[C@H]1CCCO2: 140.8
- N#C[C@H]1CNc2cc(O)ccc2C[C@H]1CCO: 130.0
- CC(=O)N[C@H]1CC[C@@H]1CC(=O)c1cccnc1: 129.9
- CC(=O)Nc1cccc(C(=O)NCC2CC2)c1: 89.3
- CC(=O)Nc1cccc(NC(=O)CC2CC2)c1: 83.3
- CC(=O)NCC(=O)Nc1cccc(C2CC2)c1: 79.3
- CC(=O)NCNC(=O)c1cccc(C2CC2)c1: 72.7
- CC(=O)NC/C=C\c1cccc(NC(C)=O)c1: 40.2
- COC(=O)c1nc2ccc(C(C)(C)C)cc2[nH]1: 27.3
- CC(=O)Oc1nc2ccc(C(C)(C)C)cc2[nH]1: 14.8
- CC(=O)Oc1ccc2nc(C(C)(C)C)[nH]c2c1: 8.7
- COC(=O)c1ccc2nc(C(C)(C)C)[nH]c2c1: 0.0

C9H13N3O4S2 (±1.2 kJ/mol):

- O=C(O)[C@H]1CCC[C@H](S)[C@@H]1S(=O)(=O)c1cnn[nH]1: 8.0
- O=C(O)[C@H]1CCC[C@@H](S)[C@H]1S(=O)(=O)c1cnn[nH]1: 5.8
- O=C(O)[C@H]1CCC[C@H](S)[C@H]1S(=O)(=O)c1cnn[nH]1: 5.7
- O=C(O)[C@H]1CCC[C@@H](S)[C@@H]1S(=O)(=O)c1cnn[nH]1: 0.0

C15H21NO2S (±1.2 kJ/mol):

- O=S(=O)(Nc1ccccc1)[C@H]1CC[C@H]2CCCC[C@H]21: 9.3
- O=S(=O)(Nc1ccccc1)[C@H]1CC[C@@H]2CCCC[C@H]21: 6.6
- O=S(=O)(Nc1ccccc1)[C@H]1CC[C@@H]2CCCC[C@@H]21: 3.2
- O=S(=O)(Nc1ccccc1)[C@H]1CC[C@H]2CCCC[C@@H]21: 0.0

C6H8O3S (±0.8 kJ/mol):

- COC(=O)C1=C[C@H]1[S@@](C)=O: 5.6
- COC(=O)C1=C[C@H]1[S@](C)=O: 0.0

C11H14N4O3S (±3 kJ/mol):

- CC(=O)N1C[C@H](C=O)[C@@H](/C=C(\NO)c2cnsn2)C1: 120.8
- N[C@H](C1(C#Cc2ccnc(O)n2)CCC1)S(N)(=O)=O: 105.0
- N#CO[C@H](c1ccc(S(N)(=O)=O)nc1)[C@H]1CCCN1: 67.5
- CC[C@H](C)C(=O)c1c(S)nnnc1C(=O)CC(N)=O: 46.9
- CS(=O)(=O)c1ccc(CN)cc1OCc1nc[nH]n1: 20.0
- CC(=O)Nc1c(C#N)cnc(S(C)(=O)=O)c1N(C)C: 0.0

C7H14N5P (±2 kJ/mol):

- CNN(CP(C)C)c1nccnn1: 145.4
- C=C[C@H](N(C)C)[P@@](C)n1ncnn1: 144.6
- CNC[P@](C)c1nnc(C)nc1N: 0.0

C10H9FN4O (±3 kJ/mol):

- CC(C)(C)C#Cc1c(F)nnc2nonc12: 540.4
- C=C(OCC)c1nnc2ccnc(F)c2n1: 210.9
- CNc1cn(C(=O)c2ccccc2F)nn1: 139.4
- Nc1cccc(C(=O)Cn2nccc2F)n1: 81.1
- C[C@H](c1nccc(F)n1)c1ncncc1O: 0.0